# Electron affinities of radicals, computed (isolated molecules, 298.15 K, ±2 kJ/mol)

radical,anion,electron affinity (kJ/mol)
CCCNC(=O)[CH]C(C)(C)C,CCCNC(=O)[CH-]C(C)(C)C,148
CCC[N]C(=O)CC(C)(C)C,CCC[N-]C(=O)CC(C)(C)C,265